Bond dissociation enthalpies of CC1(C=O)OCCO1, computed (gas phase, 298.15 K, machine-learned potential, ±0.5 kcal/mol)

| bond | radicals formed | bond dissociation enthalpy (kcal/mol) |
| --- | --- | --- |
| C-H | [CH2]C1(C=O)OCCO1 + hydrogen atom, [H] | 104.5 |
| C-H | CC1(C=O)O[CH]CO1 + hydrogen atom, [H] | 95.9 |
| C-H | CC1([C]=O)OCCO1 + hydrogen atom, [H] | 88.5 |
| C-C | C[C]1OCCO1 + formyl radical, [CH]=O | 76.2 |
| C-C | methyl radical, [CH3] + O=C[C]1OCCO1 | 74.3 |